Bonds broken and formed, calculated (isolated molecules, 298.15 K, bond dissociation enthalpies in kJ/mol, ±2 kJ/mol)

C#CC(C)OC(C)=O + N → CC(=O)ON + C#CCC
Broken: O-C in C#CC(C)OC(C)=O 316.6, N-H in N 448.6
Formed: O-N in CC(=O)ON 238.4, C-H in C#CCC 371.1
ΔH = 765.2 - 609.5 = 155.7 kJ/mol